Conformers, calculated (isolated molecules, atoms numbered as in the SMILES, hydrogens last, machine-learned potential, ±0.004 eV)

COC(=O)[C@]1(F)C[C@@H]2CC[C@H]2O1

{"conformer": "1", "shape": "C1-O2-C3-O4 2°; O2-C3-C5-F6 -24°", "delta_e_ev": 0.000}
{"conformer": "2", "shape": "C1-O2-C3-O4 -3°; O2-C3-C5-F6 -178°", "delta_e_ev": 0.026}
{"conformer": "3", "shape": "C1-O2-C3-O4 177°; O2-C3-C5-F6 -50°", "delta_e_ev": 0.255}

COC(=O)[C@]1(F)C[C@@H]2CC[C@@H]2O1

{"conformer": "1", "shape": "C1-O2-C3-O4 1°; O2-C3-C5-F6 -29°", "delta_e_ev": 0.000}
{"conformer": "2", "shape": "C1-O2-C3-O4 -2°; O2-C3-C5-F6 -179°", "delta_e_ev": 0.026}
{"conformer": "3", "shape": "C1-O2-C3-O4 175°; O2-C3-C5-F6 -58°", "delta_e_ev": 0.254}

COC(=O)[C@]1(F)CC[C@H](C(F)F)Nc2[nH]nnc21

{"conformer": "1", "shape": "C1-O2-C3-O4 -5°; O2-C3-C5-F6 178°; C8-C9-C10-F11 54°", "delta_e_ev": 0.000}
{"conformer": "2", "shape": "C1-O2-C3-O4 4°; O2-C3-C5-F6 -26°; C8-C9-C10-F11 -180°", "delta_e_ev": 0.039}
{"conformer": "3", "shape": "C1-O2-C3-O4 -5°; O2-C3-C5-F6 175°; C8-C9-C10-F11 179°", "delta_e_ev": 0.045}
{"conformer": "4", "shape": "C1-O2-C3-O4 5°; O2-C3-C5-F6 -20°; C8-C9-C10-F11 167°", "delta_e_ev": 0.063}
{"conformer": "5", "shape": "C1-O2-C3-O4 -6°; O2-C3-C5-F6 176°; C8-C9-C10-F11 168°", "delta_e_ev": 0.070}

COC(=O)[C@]1(F)CNCN1

{"conformer": "1", "shape": "C1-O2-C3-O4 1°; O2-C3-C5-F6 36°; hydrogen bond N10-H···O4 2.21 Å", "delta_e_ev": 0.000}
{"conformer": "2", "shape": "C1-O2-C3-O4 0°; O2-C3-C5-F6 -59°", "delta_e_ev": 0.010}
{"conformer": "3", "shape": "C1-O2-C3-O4 0°; O2-C3-C5-F6 -60°", "delta_e_ev": 0.029}
{"conformer": "4", "shape": "C1-O2-C3-O4 -3°; O2-C3-C5-F6 153°", "delta_e_ev": 0.063}
{"conformer": "5", "shape": "C1-O2-C3-O4 0°; O2-C3-C5-F6 -166°", "delta_e_ev": 0.090}